# Calculated enthalpies of homolysis (gas phase, 298.15 K, from a machine-learned potential, ±0.5 kcal/mol)

## O=C(O)c1cnc(F)cn1

| bond | radicals formed | enthalpy of homolysis (kcal/mol) |
| --- | --- | --- |
| C-O | O=[C]c1cnc(F)cn1 + hydroxyl radical ([OH]) | 111.4 |
| C-C | O=[C]O + Fc1cn[c]cn1 | 102.1 |
| C-F | O=C(O)c1cn[c]cn1 + fluorine atom ([F]) | 125.3 |
| O-H | [O]C(=O)c1cnc(F)cn1 + hydrogen atom ([H]) | 112.2 |
| C-H | O=C(O)c1[c]nc(F)cn1 + hydrogen atom ([H]) | 111.5 |
| C-H | O=C(O)c1cnc(F)[c]n1 + hydrogen atom ([H]) | 110.2 |

## O=C(O)c1cnc(S)cn1

| bond | radicals formed | enthalpy of homolysis (kcal/mol) |
| --- | --- | --- |
| C-O | O=[C]c1cnc(S)cn1 + hydroxyl radical ([OH]) | 111.5 |
| C-C | O=[C]O + Sc1cn[c]cn1 | 102.2 |
| C-S | O=C(O)c1cn[c]cn1 + sulfanyl radical ([SH]) | 85.8 |
| O-H | [O]C(=O)c1cnc(S)cn1 + hydrogen atom ([H]) | 112.2 |
| C-H | O=C(O)c1[c]nc(S)cn1 + hydrogen atom ([H]) | 110.5 |
| S-H | O=C(O)c1cnc([S])cn1 + hydrogen atom ([H]) | 87.3 |
| C-H | O=C(O)c1cnc(S)[c]n1 + hydrogen atom ([H]) | 108.9 |

## O=C(O)c1cnccn1

| bond | radicals formed | enthalpy of homolysis (kcal/mol) |
| --- | --- | --- |
| C-O | O=[C]c1cnccn1 + hydroxyl radical ([OH]) | 111.8 |
| C-C | O=[C]O + [c]1cnccn1 | 100.5 |
| O-H | [O]C(=O)c1cnccn1 + hydrogen atom ([H]) | 112.5 |
| C-H | O=C(O)c1[c]nccn1 + hydrogen atom ([H]) | 110.1 |
| C-H | O=C(O)c1cn[c]cn1 + hydrogen atom ([H]) | 108.5 |
| C-H | O=C(O)c1cnc[c]n1 + hydrogen atom ([H]) | 109.3 |